## Conformers, calculated (gas phase, atoms numbered as in the SMILES, hydrogens last, ±0.004 eV)

### C=C[SiH2]COC(C)=O

conformer: shape | relative energy (eV)
1: C1-C2-Si3-C4 -117°; C2-Si3-C4-O5 51°; Si3-C4-O5-C6 -88°; C4-O5-C6-C7 179° | 0.000
2: C1-C2-Si3-C4 121°; C2-Si3-C4-O5 59°; Si3-C4-O5-C6 178°; C4-O5-C6-C7 180° | 0.025
3: C1-C2-Si3-C4 117°; C2-Si3-C4-O5 59°; Si3-C4-O5-C6 -178°; C4-O5-C6-C7 180° | 0.025
4: C1-C2-Si3-C4 -114°; C2-Si3-C4-O5 -177°; Si3-C4-O5-C6 -178°; C4-O5-C6-C7 180° | 0.033
5: C1-C2-Si3-C4 -120°; C2-Si3-C4-O5 55°; Si3-C4-O5-C6 82°; C4-O5-C6-C7 -179° | 0.042

18
C=C[SiH2]COC(C)=O conformer 1, 0.000 eV
C -2.044 0.291 1.616
C -0.714 0.399 1.724
Si 0.231 1.745 0.877
C 1.436 1.042 -0.397
O 0.768 0.130 -1.299
C 0.720 -1.151 -0.892
C -0.018 -1.998 -1.884
O 1.215 -1.545 0.133
H -2.594 -0.508 2.098
H -2.625 1.002 1.042
H -0.182 -0.350 2.301
H -0.738 2.627 0.195
H 1.041 2.541 1.825
H 1.833 1.832 -1.033
H 2.268 0.530 0.084
H -0.050 -3.021 -1.528
H -1.028 -1.613 -2.013
H 0.481 -1.952 -2.849

18
C=C[SiH2]COC(C)=O conformer 2, 0.025 eV
C -0.090 1.460 3.185
C 0.397 1.059 2.005
Si 0.625 -0.727 1.571
C -0.381 -1.172 0.044
O 0.088 -0.319 -1.022
C -0.498 -0.527 -2.219
C 0.056 0.406 -3.254
O -1.349 -1.357 -2.403
H -0.223 2.507 3.426
H -0.373 0.749 3.952
H 0.662 1.820 1.278
H 2.042 -1.027 1.283
H 0.157 -1.558 2.699
H -0.257 -2.217 -0.246
H -1.449 -1.009 0.193
H 1.131 0.262 -3.338
H -0.423 0.214 -4.206
H -0.116 1.435 -2.948

18
C=C[SiH2]COC(C)=O conformer 3, 0.025 eV
C 1.619 3.048 0.177
C 1.275 1.864 -0.344
Si 1.806 0.251 0.393
C 0.305 -0.728 0.969
O -0.530 -0.923 -0.193
C -1.690 -1.572 0.040
C -2.479 -1.721 -1.226
O -2.019 -1.967 1.127
H 1.288 3.983 -0.256
H 2.247 3.118 1.057
H 0.644 1.861 -1.228
H 2.663 0.515 1.568
H 2.542 -0.568 -0.591
H 0.573 -1.698 1.390
H -0.260 -0.194 1.733
H -2.626 -0.748 -1.687
H -3.435 -2.181 -1.003
H -1.923 -2.340 -1.927

18
C=C[SiH2]COC(C)=O conformer 4, 0.033 eV
C 2.120 -3.186 -0.709
C 1.490 -2.522 0.268
Si -0.038 -1.517 -0.035
C 0.341 0.299 0.281
O -0.885 1.035 0.095
C -0.780 2.371 0.252
C -2.107 3.035 0.036
O 0.251 2.925 0.528
H 3.015 -3.767 -0.524
H 1.756 -3.171 -1.729
H 1.907 -2.583 1.269
H -1.131 -1.925 0.870
H -0.456 -1.699 -1.439
H 1.102 0.678 -0.404
H 0.718 0.468 1.292
H -2.826 2.654 0.758
H -2.478 2.797 -0.958
H -1.997 4.108 0.149

### CN(/C=C/Cl)CCC(=O)O

1: C1-N2-C3-C4 5°; C1-N2-C6-C7 70°; N2-C6-C7-C8 -81°; C6-C7-C8-O9 -26°; C7-C8-O10-H20 177° | 0.000
2: C1-N2-C3-C4 -154°; C1-N2-C6-C7 -129°; N2-C6-C7-C8 69°; C6-C7-C8-O9 19°; C7-C8-O10-H20 -178° | 0.006
3: C1-N2-C3-C4 6°; C1-N2-C6-C7 68°; N2-C6-C7-C8 180°; C6-C7-C8-O9 2°; C7-C8-O10-H20 -180° | 0.008
4: C1-N2-C3-C4 -5°; C1-N2-C6-C7 -59°; N2-C6-C7-C8 -55°; C6-C7-C8-O9 118°; C7-C8-O10-H20 177° | 0.015
5: C1-N2-C3-C4 155°; C1-N2-C6-C7 -72°; N2-C6-C7-C8 -178°; C6-C7-C8-O9 1°; C7-C8-O10-H20 -180° | 0.047

### CN(C)CC(=O)/C=C/C(F)F

1: C1-N2-C4-C5 -168°; N2-C4-C5-O6 -138°; C4-C5-C7-C8 180°; C7-C8-C9-F10 -122° | 0.000
2: C1-N2-C4-C5 175°; N2-C4-C5-O6 128°; C4-C5-C7-C8 2°; C7-C8-C9-F10 -122° | 0.012
3: C1-N2-C4-C5 66°; N2-C4-C5-O6 0°; C4-C5-C7-C8 -175°; C7-C8-C9-F10 -6° | 0.071
4: C1-N2-C4-C5 -65°; N2-C4-C5-O6 0°; C4-C5-C7-C8 0°; C7-C8-C9-F10 -121° | 0.072
5: C1-N2-C4-C5 167°; N2-C4-C5-O6 1°; C4-C5-C7-C8 -1°; C7-C8-C9-F10 -122° | 0.081

### C[C@H](c1[nH]nnc1C(=O)O)N(C)C

1: C1-C2-C3-N4 -95°; N6-C7-C8-O9 177°; C7-C8-O10-H19 1°; C1-C2-N11-C12 -45°; hydrogen bond O10-H···N6 2.14 Å | 0.000
2: C1-C2-C3-N4 -135°; N6-C7-C8-O9 -174°; C7-C8-O10-H19 -1°; C1-C2-N11-C12 -82°; hydrogen bond O10-H···N6 2.06 Å | 0.062
3: C1-C2-C3-N4 -94°; N6-C7-C8-O9 174°; C7-C8-O10-H19 179°; C1-C2-N11-C12 -167° | 0.077
4: C1-C2-C3-N4 -44°; N6-C7-C8-O9 178°; C7-C8-O10-H19 1°; C1-C2-N11-C12 68°; hydrogen bond O10-H···N6 2.11 Å | 0.103

### CON1CCN(C)CC1

1: C1-O2-N3-C4 121°; O2 on N3 equatorial; C7 on N6 equatorial | 0.000
2: C1-O2-N3-C4 -122°; O2 on N3 axial; C7 on N6 equatorial | 0.051
3: C1-O2-N3-C4 61°; O2 on N3 equatorial; C7 on N6 equatorial | 0.227

### C=CC[C@H](O)/C=C/C(=O)c1ccco1

1: C1-C2-C3-C4 -105°; C2-C3-C4-O5 62°; C3-C4-O5-H21 -45°; C3-C4-C6-C7 125°; C6-C7-C8-O9 2° | 0.000
2: C1-C2-C3-C4 104°; C2-C3-C4-O5 -61°; C3-C4-O5-H21 44°; C3-C4-C6-C7 -109°; C6-C7-C8-O9 -6° | 0.045
3: C1-C2-C3-C4 -121°; C2-C3-C4-O5 -64°; C3-C4-O5-H21 175°; C3-C4-C6-C7 111°; C6-C7-C8-O9 -2° | 0.046
4: C1-C2-C3-C4 123°; C2-C3-C4-O5 62°; C3-C4-O5-H21 178°; C3-C4-C6-C7 112°; C6-C7-C8-O9 -3° | 0.064
5: C1-C2-C3-C4 108°; C2-C3-C4-O5 -173°; C3-C4-O5-H21 -59°; C3-C4-C6-C7 126°; C6-C7-C8-O9 3° | 0.086